Bond dissociation enthalpies (computed, gas phase, 298.15 K, machine-learned potential, ±0.5 kcal/mol):

N#Cc1cncc(S)c1

bond: radicals formed; bond dissociation enthalpy (kcal/mol)
- S-H: N#Cc1cncc([S])c1 + [H]; 82.0
- C-S: N#Cc1c[c]cnc1 + [SH]; 88.0
- C-H: N#Cc1cn[c]c(S)c1 + [H]; 107.7
- C-H: N#Cc1[c]ncc(S)c1 + [H]; 109.5
- C-H: N#Cc1[c]c(S)cnc1 + [H]; 114.3
- C-C: [C]#N + Sc1c[c]cnc1; 132.1

C=CC1CCC(SC)CC1

- C-S: C=CC1CC[CH]CC1 + C[S]; 72.8
- C-S: C=CC1CCC([S])CC1 + [CH3]; 73.6
- C-H: C=C[C]1CCC(SC)CC1 + [H]; 84.0
- C-H: C=CC1CC[C](SC)CC1 + [H]; 92.6
- C-H: [CH2]SC1CCC(C=C)CC1 + [H]; 93.3
- C-H: C=CC1C[CH]C(SC)CC1 + [H]; 98.7
- C-H: C=CC1[CH]CC(SC)CC1 + [H]; 99.4
- C-C: [CH]=C + CSC1CC[CH]CC1; 100.0
- C-H: C=[C]C1CCC(SC)CC1 + [H]; 107.9
- C-H: [CH]=CC1CCC(SC)CC1 + [H]; 111.1

O=C1CC(Cc2ccccc2)CCN1[N+](=O)[O-]

- N-N: O=C1CC(Cc2ccccc2)CC[N]1 + O=[N+][O-]; 45.0
- C-C: O=C1C[CH]CCN1[N+](=O)[O-] + [CH2]c1ccccc1; 78.1
- C-H: O=C1CC([CH]c2ccccc2)CCN1[N+](=O)[O-] + [H]; 89.2
- C-H: O=C1[CH]C(Cc2ccccc2)CCN1[N+](=O)[O-] + [H]; 94.1
- C-H: O=C1CC(Cc2ccccc2)C[CH]N1[N+](=O)[O-] + [H]; 95.5
- C-H: O=C1C[C](Cc2ccccc2)CCN1[N+](=O)[O-] + [H]; 97.9
- C-H: O=C1CC(Cc2ccccc2)[CH]CN1[N+](=O)[O-] + [H]; 101.2
- C-C: [CH2]C1CCN([N+](=O)[O-])C(=O)C1 + [c]1ccccc1; 104.0
- C-H: O=C1CC(Cc2[c]cccc2)CCN1[N+](=O)[O-] + [H]; 112.5
- C-H: O=C1CC(Cc2c[c]ccc2)CCN1[N+](=O)[O-] + [H]; 112.8
- C-H: O=C1CC(Cc2cc[c]cc2)CCN1[N+](=O)[O-] + [H]; 113.1

COc1ccc2cc(N(C)C)cc(N(N)C=O)c2c1

- N-N: COc1ccc2cc(N(C)C)cc([N]C=O)c2c1 + [NH2]; 57.0
- C-O: [CH3] + CN(C)c1cc(N(N)C=O)c2cc([O])ccc2c1; 60.3
- C-N: C[N]c1cc(N(N)C=O)c2cc(OC)ccc2c1 + [CH3]; 68.1
- C-N: COc1ccc2cc(N(C)C)cc([N]N)c2c1 + [CH]=O; 69.8
- C-N: COc1ccc2cc(N(C)C)c[c]c2c1 + N[N]C=O; 81.2
- N-H: COc1ccc2cc(N(C)C)cc(N([NH])C=O)c2c1 + [H]; 83.8
- C-H: [CH2]N(C)c1cc(N(N)C=O)c2cc(OC)ccc2c1 + [H]; 90.8
- C-N: COc1ccc2c[c]cc(N(N)C=O)c2c1 + C[N]C; 95.4
- C-H: COc1ccc2cc(N(C)C)cc(N(N)[C]=O)c2c1 + [H]; 95.9
- C-H: [CH2]Oc1ccc2cc(N(C)C)cc(N(N)C=O)c2c1 + [H]; 97.9
- C-O: C[O] + CN(C)c1cc(N(N)C=O)c2c[c]ccc2c1; 103.0
- C-H: COc1ccc2cc(N(C)C)[c]c(N(N)C=O)c2c1 + [H]; 112.3
- C-H: COc1[c]c2c(N(N)C=O)cc(N(C)C)cc2cc1 + [H]; 112.4
- C-H: COc1ccc2[c]c(N(C)C)cc(N(N)C=O)c2c1 + [H]; 112.9
- C-H: COc1c[c]c2cc(N(C)C)cc(N(N)C=O)c2c1 + [H]; 113.2
- C-H: COc1[c]cc2cc(N(C)C)cc(N(N)C=O)c2c1 + [H]; 114.6

CCC1COC(C(=O)O)C1

- C-H: CCC1CO[C](C(=O)O)C1 + [H]; 84.7
- C-C: CCC1C[CH]OC1 + O=[C]O; 87.3
- C-C: [CH2]C + O=C(O)C1C[CH]CO1; 88.3
- C-C: [CH3] + [CH2]C1COC(C(=O)O)C1; 89.6
- C-H: CCC1[CH]OC(C(=O)O)C1 + [H]; 95.7
- C-H: CC[C]1COC(C(=O)O)C1 + [H]; 97.7
- C-H: C[CH]C1COC(C(=O)O)C1 + [H]; 98.8
- C-H: CCC1[CH]C(C(=O)O)OC1 + [H]; 99.4
- C-H: [CH2]CC1COC(C(=O)O)C1 + [H]; 101.4
- C-O: CCC1COC([C]=O)C1 + [OH]; 109.9
- O-H: CCC1COC(C([O])=O)C1 + [H]; 110.9

Nc1ccc(C(CCCl)C(=O)O)cc1

- C-C: Nc1ccc([CH]C(=O)O)cc1 + [CH2]CCl; 73.6
- C-C: Nc1ccc([CH]CCCl)cc1 + O=[C]O; 80.8
- C-H: Nc1ccc([C](CCCl)C(=O)O)cc1 + [H]; 85.6
- C-Cl: [CH2]CC(C(=O)O)c1ccc(N)cc1 + [Cl]; 86.2
- C-C: [CH2]C(C(=O)O)c1ccc(N)cc1 + [CH2]Cl; 90.9
- N-H: [NH]c1ccc(C(CCCl)C(=O)O)cc1 + [H]; 91.2
- C-H: Nc1ccc(C(C[CH]Cl)C(=O)O)cc1 + [H]; 98.1
- C-C: Nc1cc[c]cc1 + O=C(O)[CH]CCCl; 98.1
- C-H: Nc1ccc(C([CH]CCl)C(=O)O)cc1 + [H]; 99.5
- C-N: [NH2] + O=C(O)C(CCCl)c1cc[c]cc1; 104.6
- C-O: Nc1ccc(C([C]=O)CCCl)cc1 + [OH]; 109.4
- O-H: Nc1ccc(C(CCCl)C([O])=O)cc1 + [H]; 109.8
- C-H: Nc1c[c]c(C(CCCl)C(=O)O)cc1 + [H]; 113.3
- C-H: Nc1[c]cc(C(CCCl)C(=O)O)cc1 + [H]; 113.3